A molecule relaxed and distorted: calculated positions (Å); atoms in the order of the SMILES, hydrogens last

CO[C@H]1O[C@@H]1NC(C)=O

Relaxed:
atom  x (Å)  y (Å)  z (Å)
C1    -1.48  -2.85  -1.22
O2    -1.33  -1.92  -0.17
C3    -0.12  -1.29  -0.21
O4    0.04   -0.24  -1.16
C5    -0.02  0.08   0.25
N6    1.13   0.57   0.88
C7    1.45   1.90   1.00
C8    0.36   2.88   0.64
O9    2.54   2.24   1.40
H10   -1.43  -2.35  -2.19
H11   -2.45  -3.31  -1.10
H12   -0.70  -3.62  -1.17
H13   0.74   -1.96  -0.15
H14   -0.94  0.57   0.53
H15   1.91   -0.05  1.01
H16   -0.49  2.76   1.31
H17   0.76   3.88   0.75
H18   0.02   2.72   -0.38

0.64 eV higher:
atom  x (Å)  y (Å)  z (Å)
C1    -1.48  -2.85  -1.22
O2    -1.33  -1.92  -0.17
C3    -0.12  -1.29  -0.21
O4    0.02   -0.37  -1.05
C5    -0.02  0.08   0.25
N6    1.13   0.57   0.88
C7    1.45   1.90   1.00
C8    0.36   2.88   0.64
O9    2.54   2.24   1.40
H10   -1.43  -2.35  -2.19
H11   -2.45  -3.31  -1.10
H12   -0.70  -3.62  -1.17
H13   0.74   -1.96  -0.15
H14   -0.94  0.57   0.53
H15   1.91   -0.05  1.01
H16   -0.49  2.76   1.31
H17   0.76   3.88   0.75
H18   0.02   2.72   -0.38